**Geometry and vibrations, calculated (gas phase, Å, at the energy minimum)**

**O=S(=O)(c1ncnc(C#Cc2ncccc2S)n1)c1ccc[nH]1, C14H9N5O2S2**

32
O=S(=O)(c1ncnc(C#Cc2ncccc2S)n1)c1ccc[nH]1
N -0.3971 -1.9131 -0.0244
C 1.5868 -1.9802 2.0391
H 0.3371 -1.3551 3.7194
N 2.5743 -1.3440 1.3381
C 1.1201 -1.1284 3.0176
C -1.9523 4.1173 -2.9197
S 0.6483 2.1829 0.1938
C 1.8693 0.0630 2.9035
N -2.2071 -2.6589 -1.3720
H 0.4810 4.8569 -0.6915
H 3.5127 0.5554 1.4689
C -1.3891 -1.7113 -0.9110
C -1.9708 -3.8759 -0.8826
O 2.0781 -4.1256 0.7590
C 2.7594 -0.1047 1.8598
N -1.0281 -4.1999 0.0021
C -0.2904 -3.1644 0.3813
H 3.0934 -1.7737 0.5923
C -0.3775 2.9138 -1.0279
H 0.1680 0.9360 0.1040
H -0.9460 5.9502 -2.4120
C -1.3321 2.2230 -1.7980
H 1.7807 0.9419 3.5169
S 1.0383 -3.5344 1.5481
H -2.5901 4.5632 -3.6707
C -1.4967 0.8192 -1.6052
H -2.6066 -4.6761 -1.2359
O 0.4449 -4.2050 2.6554
C -0.2403 4.2847 -1.2588
C -1.5304 -0.3634 -1.3527
N -2.1054 2.8144 -2.7230
C -1.0325 4.8921 -2.2138

Harmonic vibrations (cm^-1): 16, 25, 32, 46, 59, 68, 103, 107, 114, 166, 177, 203, 233, 245, 268, 281, 289, 307, 320, 350, 378, 413, 422, 460, 477, 524, 552, 564, 568, 574, 602, 622, 637, 674, 679, 700, 756, 756, 769, 808, 812, 836, 842, 894, 902, 928, 942, 954, 956, 998, 998, 1012, 1050, 1058, 1096, 1102, 1140, 1149, 1165, 1168, 1214, 1258, 1262, 1268, 1275, 1285, 1302, 1395, 1400, 1424, 1433, 1463, 1474, 1475, 1480, 1555, 1572, 1583, 1589, 1616, 2285, 2694, 3184, 3190, 3204, 3212, 3256, 3268, 3278, 3656
Zero-point energy: 5.883 eV
Entropy at 298.15 K (vibrations below 60 cm^-1 counted as 60): 613.7 J/(mol K)
Rotational constants (GHz): 0.405, 0.141, 0.109

**O=C(N[C@@H]1CN[C@@H](/C=N/O)[C@@H]2CCSCN[C@H]21)c1ccccc1, C16H22N4O2S**

45
O=C(N[C@@H]1CN[C@@H](/C=N/O)[C@@H]2CCSCN[C@H]21)c1ccccc1
C 1.7751 -2.0456 1.2226
H -1.5445 5.9414 -0.8319
H -0.3266 -0.0023 2.8451
C -3.7064 3.3360 1.0263
C 2.1435 -2.8567 -2.4532
C -0.2608 -0.0780 0.6987
H -4.2846 2.5969 1.5617
H 0.5023 -2.5721 -0.4279
H 1.9014 -6.2720 0.6368
C -1.6012 3.9880 0.0494
N -0.7224 1.2837 0.5020
C 0.3858 -0.2612 2.0666
S 0.8713 -2.0917 -3.5053
C -3.4826 5.4903 -0.0264
C 0.7911 -0.3770 -2.9034
H 3.0456 -2.9853 -3.0494
C -4.2580 4.5528 0.6496
H -5.2897 4.7724 0.8845
N 0.0582 -0.1539 -1.6792
C 0.7277 -0.4280 -0.4107
O 2.2149 -5.6490 1.2957
C -2.1532 5.2093 -0.3206
H 2.6446 -3.6654 2.4881
C 2.4785 -2.1019 -1.1796
N 1.8178 -4.4145 0.7639
H 1.7619 -3.8438 -2.1954
O -2.4010 1.0438 2.0051
C 1.2982 -1.8483 -0.2276
C -1.8513 1.7077 1.1396
C 2.1448 -3.4645 1.5440
N 0.8467 -1.6242 2.2651
H 0.0525 -2.2544 2.2828
H 2.9623 -1.1532 -1.4227
H 1.5669 0.2770 -0.3382
H 3.2354 -2.6968 -0.6653
H 1.7886 0.0490 -2.8175
H -3.9116 6.4387 -0.3176
H -1.1187 -0.7621 0.6419
H 1.2423 0.4137 2.1495
H -0.5576 1.6445 -0.4261
C -2.3788 3.0430 0.7187
H -0.5595 3.7885 -0.1608
H 0.2814 0.1392 -3.7161
H -0.8093 -0.6781 -1.7195
H 2.6791 -1.4357 1.3570

Harmonic vibrations (cm^-1): 25, 30, 36, 49, 66, 76, 96, 114, 130, 149, 176, 179, 203, 244, 254, 275, 306, 317, 328, 342, 378, 385, 404, 411, 423, 444, 455, 491, 501, 503, 535, 558, 591, 605, 626, 658, 698, 702, 707, 721, 730, 794, 797, 815, 846, 865, 868, 901, 910, 943, 950, 951, 963, 997, 1013, 1017, 1019, 1024, 1035, 1047, 1061, 1081, 1097, 1100, 1117, 1130, 1145, 1148, 1171, 1173, 1174, 1192, 1198, 1204, 1212, 1232, 1266, 1277, 1282, 1288, 1300, 1320, 1330, 1337, 1340, 1345, 1350, 1356, 1384, 1389, 1393, 1399, 1410, 1440, 1466, 1480, 1492, 1492, 1505, 1506, 1512, 1515, 1539, 1630, 1652, 1701, 1729, 2975, 2980, 2988, 3034, 3036, 3043, 3056, 3064, 3076, 3110, 3121, 3132, 3134, 3181, 3188, 3197, 3207, 3214, 3497, 3501, 3576, 3844
Zero-point energy: 10.271 eV
Entropy at 298.15 K (vibrations below 60 cm^-1 counted as 60): 630.8 J/(mol K)
Rotational constants (GHz): 0.434, 0.115, 0.097